Computed positions (Å), relaxed positions (Å), forces (eV/Å, ±0.009) and work on the way back, half of force times distance (eV), distorted molecules. Atoms in the order of the SMILES, hydrogens last

C=CCCC[S@](C)=O

20
positions, relaxed positions, forces, work
C 0.643 -2.689 -0.151 0.611 -2.706 -0.166 -0.036 1.502 -1.640 0.000
C -0.586 -2.203 -0.019 -0.619 -2.206 -0.044 -1.353 0.402 -0.758 0.031
C -1.248 -1.154 -0.886 -1.175 -1.105 -0.891 1.976 0.394 -1.319 0.085
C -1.571 0.108 -0.145 -1.521 0.144 -0.074 -0.943 2.347 1.495 0.072
C -0.320 0.850 0.554 -0.320 0.773 0.614 -0.679 -3.654 0.626 0.159
S 0.840 1.439 -0.679 0.836 1.422 -0.615 0.187 -1.587 1.623 0.065
C 1.891 2.201 0.586 1.909 2.249 0.562 0.974 1.634 -2.421 0.077
O 0.069 2.431 -1.403 0.105 2.482 -1.355 -0.388 1.577 -0.970 0.010
H 1.327 -2.316 -0.948 1.291 -2.333 -0.922 -0.639 -0.267 0.755 0.024
H 0.981 -3.454 0.461 0.964 -3.500 0.475 0.663 -1.256 1.051 0.031
H -1.319 -2.580 0.677 -1.275 -2.601 0.727 0.355 -0.451 0.641 0.029
H -0.527 -0.887 -1.686 -0.460 -0.853 -1.676 -0.330 -0.229 0.132 -0.014
H -2.148 -1.494 -1.398 -2.083 -1.449 -1.389 0.031 -0.324 0.237 -0.005
H -2.329 -0.210 0.659 -2.257 -0.113 0.690 1.030 0.970 -0.855 0.071
H -2.048 0.937 -0.802 -1.979 0.891 -0.723 0.535 -1.649 0.882 0.091
H -0.619 1.616 1.256 -0.619 1.620 1.232 -0.209 0.558 -0.297 0.005
H 0.187 0.051 1.211 0.230 0.049 1.219 -0.356 1.077 -1.040 -0.013
H 2.344 1.476 1.226 2.360 1.508 1.220 0.109 -0.423 0.389 -0.007
H 2.675 2.739 -0.039 2.679 2.759 -0.011 -0.647 -0.710 0.942 0.005
H 1.321 2.978 1.065 1.319 2.970 1.125 -0.276 0.085 0.529 0.016

Sum of the work: 0.730 eV. Energy above the relaxed shape: 0.746 eV

OCC/C(=C/c1cccs1)C1CC1

27
positions, relaxed positions, forces, work
O -1.145 1.560 2.698 -1.135 1.541 2.715 -0.156 0.026 0.564 0.004
C -1.173 0.182 2.985 -1.157 0.153 2.997 0.948 -0.634 -0.082 0.016
C -1.561 -0.654 1.772 -1.556 -0.671 1.778 0.769 -0.152 0.884 0.006
C -0.686 -0.412 0.584 -0.663 -0.446 0.580 1.586 -2.389 2.191 0.054
C -1.166 0.242 -0.419 -1.152 0.250 -0.466 0.220 1.689 -3.943 0.101
C -0.555 0.478 -1.778 -0.546 0.473 -1.775 0.133 -0.666 0.738 0.003
C 0.278 -0.343 -2.537 0.280 -0.327 -2.527 -0.985 1.923 0.392 0.016
C 0.608 0.277 -3.780 0.604 0.235 -3.788 -0.169 -1.423 0.208 0.029
C -0.014 1.456 -3.993 0.017 1.453 -3.986 0.020 1.132 -0.213 -0.002
S -0.933 1.942 -2.614 -0.934 1.914 -2.643 0.152 -0.335 -0.339 0.010
C 0.654 -1.052 0.632 0.695 -1.048 0.656 1.607 1.172 0.540 0.042
C 1.746 -0.452 1.582 1.742 -0.450 1.577 -0.908 -0.130 -0.684 0.003
C 1.918 -0.388 0.098 1.921 -0.394 0.090 -0.452 -0.224 0.256 -0.001
H -0.726 1.670 1.851 -0.745 1.652 1.843 0.215 0.074 -0.451 -0.001
H -0.203 -0.203 3.384 -0.188 -0.180 3.377 -0.512 0.499 -0.227 0.003
H -1.906 0.015 3.750 -1.891 0.014 3.788 -0.398 0.139 0.439 0.005
H -2.551 -0.395 1.519 -2.585 -0.426 1.513 -1.307 0.177 -0.313 0.020
H -1.546 -1.699 2.115 -1.528 -1.729 2.054 0.075 0.118 -0.380 0.010
H -2.127 0.661 -0.322 -2.144 0.674 -0.347 -1.136 0.478 0.111 0.011
H 0.589 -1.284 -2.160 0.623 -1.292 -2.187 0.350 -0.636 -0.028 0.009
H 1.176 -0.245 -4.525 1.237 -0.244 -4.519 0.298 0.083 -0.246 0.008
H 0.095 2.096 -4.877 0.092 2.098 -4.845 -0.208 -0.302 0.606 0.010
H 0.694 -2.115 0.639 0.694 -2.133 0.642 -0.272 -0.726 -0.098 0.006
H 1.442 0.465 2.076 1.501 0.479 2.071 0.332 -0.186 0.086 0.008
H 2.369 -1.155 2.116 2.353 -1.129 2.152 -0.128 0.151 0.194 0.006
H 2.682 -1.027 -0.327 2.665 -1.032 -0.364 -0.149 0.093 -0.108 0.003
H 1.792 0.573 -0.371 1.798 0.566 -0.385 0.076 0.046 -0.099 0.001

Sum of the work: 0.383 eV. Energy above the relaxed shape: 0.382 eV

C=CCC[C@H](C)OC(=O)CS

25
positions, relaxed positions, forces, work
C 1.458 1.470 -3.369 1.476 1.414 -3.314 1.658 -4.284 0.049 0.136
C 1.618 0.363 -2.652 1.612 0.280 -2.628 1.018 -2.316 -2.471 0.063
C 1.197 0.134 -1.320 1.188 0.098 -1.205 -0.188 -0.068 6.848 0.396
C 0.062 -0.984 -1.047 0.097 -0.961 -1.066 1.873 0.225 -1.321 0.048
C -0.315 -1.252 0.392 -0.315 -1.204 0.370 0.219 2.065 -0.899 0.059
C -1.392 -2.263 0.488 -1.356 -2.292 0.519 3.960 -3.411 3.994 0.183
O -0.866 0.081 0.827 -0.867 0.049 0.845 -0.011 -1.172 0.723 0.025
C -0.828 0.303 2.157 -0.757 0.287 2.156 3.659 -3.030 0.225 0.154
O -0.253 -0.495 2.944 -0.292 -0.481 2.960 -2.188 2.180 -1.636 0.045
C -1.190 1.687 2.468 -1.249 1.665 2.506 -3.071 -1.705 3.036 0.167
S 0.085 2.796 2.377 0.119 2.853 2.398 3.111 1.575 0.827 0.106
H 1.818 1.435 -4.333 1.788 1.491 -4.345 0.389 0.648 -1.926 0.024
H 1.017 2.194 -2.886 1.053 2.297 -2.853 -2.127 4.363 1.757 0.215
H 2.034 -0.568 -3.151 2.040 -0.587 -3.121 -0.270 1.242 0.423 -0.006
H 0.894 1.124 -0.771 0.835 1.047 -0.800 0.057 -1.607 -1.221 0.078
H 2.077 -0.188 -0.527 2.050 -0.207 -0.602 -1.511 0.541 -2.269 0.100
H -0.792 -0.637 -1.595 -0.782 -0.667 -1.644 -0.695 -0.095 -0.266 0.004
H 0.397 -1.964 -1.494 0.448 -1.911 -1.479 -0.267 0.967 0.304 0.021
H 0.577 -1.487 0.981 0.556 -1.429 0.986 -0.404 0.103 0.134 0.008
H -0.970 -3.274 0.160 -0.955 -3.240 0.164 -0.601 1.308 0.220 0.018
H -2.227 -2.068 0.002 -2.240 -2.049 -0.070 -3.669 1.153 -2.454 0.123
H -1.624 -2.421 1.583 -1.641 -2.407 1.562 0.065 0.200 -1.118 0.013
H -1.929 2.028 1.780 -1.995 2.004 1.791 -0.580 0.294 -0.558 0.013
H -1.693 1.602 3.497 -1.663 1.659 3.510 0.701 0.577 -1.288 0.019
H 0.930 2.360 3.418 0.856 2.289 3.362 -1.129 0.244 -1.113 0.064

Sum of the work: 2.077 eV. Energy above the relaxed shape: 2.061 eV

C=CC[C@H]1C=C1C1CC1

21
positions, relaxed positions, forces, work
C 0.005 2.354 0.387 0.005 2.354 0.387 0.010 0.010 0.001 0.000
C 0.485 2.124 -0.835 0.485 2.124 -0.835 0.025 0.023 -0.021 0.000
C 0.131 0.964 -1.720 0.131 0.964 -1.720 -0.044 0.030 0.076 0.000
C -0.895 0.001 -1.164 -0.895 0.001 -1.164 0.146 5.781 1.816 0.000
C -0.918 -1.286 -1.510 -0.971 -1.411 -1.677 -8.550 -8.601 -22.777 2.666
C -0.488 -1.280 -0.480 -0.488 -1.280 -0.480 7.427 0.410 17.886 0.000
C 0.090 -1.832 0.730 0.090 -1.832 0.730 0.003 0.147 0.091 0.000
C 1.114 -1.009 1.480 1.114 -1.009 1.480 0.034 -0.024 -0.055 0.000
C -0.252 -1.188 2.056 -0.252 -1.188 2.056 -0.030 -0.090 -0.019 0.000
H -0.710 1.689 0.852 -0.710 1.689 0.852 0.005 0.004 -0.009 0.000
H 0.317 3.221 0.953 0.317 3.221 0.953 -0.006 -0.012 -0.013 0.000
H 1.195 2.831 -1.252 1.195 2.831 -1.252 -0.008 -0.003 0.012 0.000
H 1.042 0.406 -1.958 1.042 0.406 -1.958 0.025 -0.004 -0.008 0.000
H -0.226 1.365 -2.675 -0.226 1.365 -2.675 0.002 -0.002 -0.023 0.000
H -1.823 0.479 -0.850 -1.823 0.479 -0.850 0.009 0.103 0.050 0.000
H -1.241 -2.036 -2.508 -1.241 -2.036 -2.508 0.957 2.230 2.979 0.000
H 0.228 -2.903 0.734 0.228 -2.903 0.734 0.004 -0.016 -0.007 0.000
H 1.358 -0.042 1.066 1.358 -0.042 1.066 -0.006 -0.017 0.007 0.000
H 1.933 -1.545 1.933 1.933 -1.545 1.933 -0.002 0.003 0.013 0.000
H -0.371 -1.846 2.902 -0.371 -1.846 2.902 0.010 0.009 0.001 0.000
H -0.924 -0.345 2.027 -0.924 -0.345 2.027 -0.012 0.019 -0.001 0.000

Sum of the work: 2.666 eV. Energy above the relaxed shape: 2.485 eV